**Computed bond lengths and angles of C[C@H](C[N+](=O)[O-])OC(=O)C[S@](C)=O (gas phase, atoms numbered as in the SMILES, hydrogens last)**

bond: length (Å)
- C1-C2: 1.509
- C2-C3: 1.525
- C3-N4: 1.490
- N4=O5: 1.221
- N4-O6: 1.223
- C2-O7: 1.442
- O7-C8: 1.339
- C8=O9: 1.205
- C8-C10: 1.501
- C10-S11: 1.835
- S11-C12: 1.793
- S11=O13: 1.482

angle: value (degrees)
- C1-C2-C3: 113.2
- C1-C2-O7: 106.8
- C3-C2-O7: 106.2
- C2-C3-N4: 108.8
- C3-N4-O5: 118.0
- C3-N4-O6: 116.7
- O5-N4-O6: 125.3
- C2-O7-C8: 116.1
- O7-C8-O9: 124.9
- O7-C8-C10: 110.5
- O9-C8-C10: 124.4
- C8-C10-S11: 107.3
- C10-S11-C12: 97.2
- C10-S11-O13: 106.2